**Computed conformers of NS(=O)(=O)[C@H]1[C@@H](SCSc2cnsn2)[C@@H]1C(F)(F)F (gas phase, atoms numbered as in the SMILES, hydrogens last, from a machine-learned potential, ±0.4 kJ/mol)**

| conformer | shape | energy above the lowest (kJ/mol) |
| --- | --- | --- |
| 1 | H20-N1-S2-O3 -150°; N1-S2-C5-C6 -48°; C5-C6-S7-C8 -77°; C6-S7-C8-S9 -176°; S7-C8-S9-C10 -79°; hydrogen bond N1-H···N14 2.13 Å | 0.00 |
| 2 | H20-N1-S2-O3 -131°; N1-S2-C5-C6 -176°; C5-C6-S7-C8 -80°; C6-S7-C8-S9 -56°; S7-C8-S9-C10 89° | 3.83 |
| 3 | H20-N1-S2-O3 127°; N1-S2-C5-C6 -177°; C5-C6-S7-C8 -85°; C6-S7-C8-S9 -71°; S7-C8-S9-C10 103° | 4.35 |
| 4 | H20-N1-S2-O3 118°; N1-S2-C5-C6 -56°; C5-C6-S7-C8 -86°; C6-S7-C8-S9 -176°; S7-C8-S9-C10 -64° | 6.70 |